**Computed conformers of O=CC[C@H](Cl)C(F)F (gas phase, atoms numbered as in the SMILES, hydrogens last, machine-learned potential, ±0.1 kcal/mol)**

| conformer | shape | ΔE (kcal/mol) |
| --- | --- | --- |
| 1 | O1-C2-C3-C4 -13°; C2-C3-C4-Cl5 -76°; C3-C4-C6-F7 -66° | 0.00 |
| 2 | O1-C2-C3-C4 0°; C2-C3-C4-Cl5 -170°; C3-C4-C6-F7 58° | 0.71 |
| 3 | O1-C2-C3-C4 12°; C2-C3-C4-Cl5 66°; C3-C4-C6-F7 -165° | 0.88 |
| 4 | O1-C2-C3-C4 -15°; C2-C3-C4-Cl5 -74°; C3-C4-C6-F7 -57° | 0.94 |
| 5 | O1-C2-C3-C4 17°; C2-C3-C4-Cl5 -150°; C3-C4-C6-F7 -59° | 1.37 |